## Enthalpies of homolysis, calculated (gas phase, 298.15 K, machine-learned potential, ±0.02 eV)

### C#Cc1csc(C(F)(F)F)n1

| bond | radicals formed | enthalpy of homolysis (eV) |
| --- | --- | --- |
| C-C | [C]#C + FC(F)(F)c1n[c]cs1 | 6.089 |
| C-H | [C]#Cc1csc(C(F)(F)F)n1 + [H] | 5.733 |
| C-H | C#Cc1[c]sc(C(F)(F)F)n1 + [H] | 5.195 |
| C-F | C#Cc1csc([C](F)F)n1 + [F] | 5.063 |
| C-C | C#Cc1cs[c]n1 + F[C](F)F | 4.558 |

### C#Cc1csc(C(N)=O)n1

| bond | radicals formed | enthalpy of homolysis (eV) |
| --- | --- | --- |
| C-C | [C]#C + NC(=O)c1n[c]cs1 | 6.093 |
| C-H | [C]#Cc1csc(C(N)=O)n1 + [H] | 5.692 |
| C-H | C#Cc1[c]sc(C(N)=O)n1 + [H] | 5.178 |
| N-H | C#Cc1csc(C([NH])=O)n1 + [H] | 5.056 |
| C-N | C#Cc1csc([C]=O)n1 + [NH2] | 4.528 |
| C-C | C#Cc1cs[c]n1 + N[C]=O | 4.474 |